## Computed geometry and vibrations (isolated molecules, Å, at the energy minimum)

### Nc1ncnc2cc(CC(=O)O)cc(OC(F)(F)F)c12, C11H8F3N3O3

Vibrational wavenumbers, cm⁻¹: 25, 28, 34, 52, 64, 80, 116, 143, 228, 249, 253, 258, 299, 311, 333, 353, 398, 454, 484, 497, 511, 522, 538, 560, 566, 587, 612, 628, 646, 660, 662, 687, 700, 751, 765, 827, 866, 876, 909, 912, 923, 966, 998, 1009, 1036, 1084, 1135, 1158, 1173, 1214, 1227, 1246, 1252, 1264, 1293, 1309, 1328, 1362, 1385, 1412, 1438, 1460, 1465, 1492, 1528, 1612, 1617, 1648, 1684, 1823, 3050, 3114, 3184, 3198, 3224, 3610, 3750, 3770
Zero-point energy: 507.7 kJ/mol
Entropy at 298.15 K (vibrations below 60 cm^-1 counted as 60): 554.2 J/(mol K)
Rotational constants (GHz): 0.422, 0.268, 0.179

28
Nc1ncnc2cc(CC(=O)O)cc(OC(F)(F)F)c12 C11H8F3N3O3
C 0.0777 1.0272 1.2222
H -1.4213 0.2494 2.5439
H 0.3302 3.1234 1.6127
C 0.7148 0.8625 -0.0283
F 1.2017 0.1167 -4.1774
F 1.1301 1.7802 -2.8166
O 2.1686 3.0502 3.4856
C -2.5915 -2.7318 0.3939
C -1.0699 -2.2554 -1.2378
F -0.6500 0.6561 -3.2147
H 0.3405 -2.1838 -2.7252
N -2.0383 -3.0390 -0.7955
O 0.9980 -0.3236 -2.0794
H -0.1401 2.1917 3.0122
N -0.5226 -2.5923 -2.4267
C -0.9076 0.1518 1.5976
C 0.4764 2.1641 2.1153
C 0.6643 0.5564 -3.0530
C -0.6483 -1.1060 -0.4832
H -0.8069 -3.4802 -2.7987
N -2.2794 -1.7509 1.2029
C -1.2889 -0.9234 0.7619
H -3.3849 -3.3942 0.7158
C 1.9241 2.1192 2.5421
O 2.7716 1.3856 2.1123
H 3.1068 2.9789 3.7024
H 1.5042 1.5305 -0.3365
C 0.3407 -0.1635 -0.8478

### NC[C@@H](F)C[SiH3], C3H10FNSi

Vibrational wavenumbers, cm⁻¹: 60, 108, 159, 186, 242, 286, 371, 397, 519, 597, 646, 775, 814, 854, 910, 942, 957, 965, 975, 1033, 1061, 1139, 1193, 1206, 1232, 1328, 1374, 1412, 1438, 1457, 1506, 1659, 2238, 2257, 2260, 3005, 3053, 3058, 3073, 3114, 3513, 3600
Zero-point energy: 340.8 kJ/mol
Entropy at 298.15 K (vibrations below 60 cm^-1 counted as 60): 371.7 J/(mol K)
Rotational constants (GHz): 3.979, 1.734, 1.394

16
NC[C@@H](F)C[SiH3] C3H10FNSi
H 0.8199 2.0070 0.5735
F -0.1949 0.3464 2.2536
C -0.8006 -1.0576 0.4748
N 0.4023 -1.8752 0.5582
H -1.1521 -1.0568 -0.5588
Si 0.3911 1.2100 -1.6970
H 1.5523 0.4243 0.3078
H -0.8932 1.8963 -1.9570
H -1.6254 -1.4120 1.1017
H 0.2123 -2.8156 0.2426
H -1.4076 0.9686 0.7871
H 0.6980 -1.9419 1.5235
H 0.3603 -0.0986 -2.3780
C -0.4999 0.3691 0.8815
H 1.4866 2.0203 -2.2618
C 0.6507 1.0158 0.1484

### FC(F)[C@H]1C=C[C@H](C2CC2)C=C1, C10H12F2

Vibrational wavenumbers, cm⁻¹: 31, 71, 90, 122, 142, 207, 259, 353, 360, 384, 463, 491, 522, 567, 584, 640, 716, 760, 783, 834, 878, 897, 926, 940, 961, 1000, 1008, 1022, 1038, 1049, 1076, 1089, 1108, 1124, 1140, 1159, 1168, 1186, 1202, 1222, 1226, 1282, 1289, 1344, 1364, 1390, 1408, 1415, 1419, 1448, 1474, 1516, 1686, 1734, 2982, 3012, 3098, 3140, 3145, 3158, 3159, 3160, 3186, 3187, 3228, 3240
Zero-point energy: 521.9 kJ/mol
Entropy at 298.15 K (vibrations below 60 cm^-1 counted as 60): 433.4 J/(mol K)
Rotational constants (GHz): 2.774, 0.431, 0.386

24
FC(F)[C@H]1C=C[C@H](C2CC2)C=C1 C10H12F2
F -0.8206 -0.9697 4.1298
H -0.1684 2.2637 1.8169
C 0.0231 -1.1893 1.4342
H -0.3729 1.0854 -3.2928
C -0.2636 -0.0528 -0.7791
H 1.4213 1.2099 -3.5746
H 0.9699 0.1915 2.7567
H -0.4131 2.1376 -0.5712
C -1.0430 0.0677 3.2783
H -1.2025 -0.1447 -1.3409
H -0.1936 -1.4095 -3.1828
H 1.8413 0.0722 -1.3903
H 0.1449 -2.0992 2.0069
C 0.6075 0.6624 -3.1256
C 0.8476 -0.0180 -1.8099
C -0.1571 1.2998 1.3256
C -0.1215 -1.2504 0.1107
F -0.9869 1.2037 4.0247
C 0.7154 -0.8381 -3.0595
H 1.6015 -1.3009 -3.4649
H -2.0536 -0.0289 2.8821
C -0.2988 1.2254 0.0025
H -0.1042 -2.2158 -0.3813
C 0.0273 0.0980 2.2047